## Calculated conformers (isolated molecules, atoms numbered as in the SMILES, hydrogens last, ±0.004 eV)

### CNc1ccc([C@H](OC[C@@H]2O[C@@H]2O)C(F)(F)F)nn1

{"conformer": "1", "shape": "C1-N2-C3-C4 -171°; C5-C6-C7-O8 44°; C6-C7-O8-C9 71°; C7-O8-C9-C10 -145°; O8-C9-C10-O11 55°; hydrogen bond O13-H···O8 1.88 Å", "delta_e_ev": 0.000}
{"conformer": "2", "shape": "C1-N2-C3-C4 170°; C5-C6-C7-O8 -174°; C6-C7-O8-C9 136°; C7-O8-C9-C10 -84°; O8-C9-C10-O11 36°; hydrogen bond O13-H···O8 2.21 Å; hydrogen bond O13-H···N18 1.97 Å", "delta_e_ev": 0.065}
{"conformer": "3", "shape": "C1-N2-C3-C4 171°; C5-C6-C7-O8 42°; C6-C7-O8-C9 69°; C7-O8-C9-C10 -178°; O8-C9-C10-O11 163°", "delta_e_ev": 0.113}
{"conformer": "4", "shape": "C1-N2-C3-C4 171°; C5-C6-C7-O8 44°; C6-C7-O8-C9 81°; C7-O8-C9-C10 81°; O8-C9-C10-O11 -85°", "delta_e_ev": 0.126}
{"conformer": "5", "shape": "C1-N2-C3-C4 -170°; C5-C6-C7-O8 49°; C6-C7-O8-C9 74°; C7-O8-C9-C10 -179°; O8-C9-C10-O11 -88°", "delta_e_ev": 0.152}

### CNc1ccc(C)c(CC[C@H]2CCC[C@H](CN)[C@H]2O)c1N

{"conformer": "1", "shape": "C1-N2-C3-C4 -9°; C6-C8-C9-C10 -93°; C8-C9-C10-C11 -177°; C9-C10-C11-C12 178°; C14-C15-C16-N17 65°; C10 on C11 equatorial; C16 on C15 axial; O19 on C18 axial", "delta_e_ev": 0.000}
{"conformer": "2", "shape": "C1-N2-C3-C4 8°; C6-C8-C9-C10 96°; C8-C9-C10-C11 171°; C9-C10-C11-C12 -179°; C14-C15-C16-N17 -66°; C10 on C11 equatorial; C16 on C15 axial; O19 on C18 axial", "delta_e_ev": 0.038}
{"conformer": "3", "shape": "C1-N2-C3-C4 -19°; C6-C8-C9-C10 -83°; C8-C9-C10-C11 -69°; C9-C10-C11-C12 163°; C14-C15-C16-N17 -69°; C10 on C11 equatorial; C16 on C15 axial; O19 on C18 axial; hydrogen bond N21-H···N17 2.11 Å", "delta_e_ev": 0.085}
{"conformer": "4", "shape": "C1-N2-C3-C4 9°; C6-C8-C9-C10 93°; C8-C9-C10-C11 -179°; C9-C10-C11-C12 72°; C14-C15-C16-N17 -65°; C10 on C11 equatorial; C16 on C15 axial; O19 on C18 axial", "delta_e_ev": 0.153}
{"conformer": "5", "shape": "C1-N2-C3-C4 9°; C6-C8-C9-C10 93°; C8-C9-C10-C11 177°; C9-C10-C11-C12 60°; C14-C15-C16-N17 59°", "delta_e_ev": 0.185}